Calculated conformers (isolated molecules, atoms numbered as in the SMILES, hydrogens last, from a machine-learned potential, ±0.1 kcal/mol)

C#C[C@@]1(NCNN)CCC[C@H](C(=O)N[C@H]2CCCOC2)C1:

conformer  shape                                                                                                                                                                              energy above the lowest (kcal/mol)
1          C2-C3-N4-C5 -51°; C3-N4-C5-N6 -178°; N4-C5-N6-N7 178°; C5-N6-N7-H27 -87°; C10-C11-C12-O13 -61°; C2 on C3 axial; N4 on C3 equatorial; C12 on C11 equatorial; N14 on C15 equatorial  0.00
2          C2-C3-N4-C5 165°; C3-N4-C5-N6 64°; N4-C5-N6-N7 54°; C5-N6-N7-H27 149°; C10-C11-C12-O13 -77°; C2 on C3 axial; N4 on C3 equatorial; C12 on C11 equatorial; N14 on C15 equatorial     1.21
3          C2-C3-N4-C5 56°; C3-N4-C5-N6 166°; N4-C5-N6-N7 -73°; C5-N6-N7-H27 -88°; C10-C11-C12-O13 -50°; C2 on C3 axial; N4 on C3 equatorial; C12 on C11 equatorial; N14 on C15 equatorial    2.92
4          C2-C3-N4-C5 65°; C3-N4-C5-N6 -170°; N4-C5-N6-N7 177°; C5-N6-N7-H27 155°; C10-C11-C12-O13 113°; C2 on C3 axial; N4 on C3 equatorial; C12 on C11 equatorial; N14 on C15 equatorial   3.62
5          C2-C3-N4-C5 53°; C3-N4-C5-N6 -101°; N4-C5-N6-N7 -69°; C5-N6-N7-H27 56°; C10-C11-C12-O13 -68°; C2 on C3 axial; N4 on C3 equatorial; C12 on C11 equatorial; N14 on C15 equatorial    4.41

C#C[C@@]1(NCc2ccc3c(n2)CCCC3)CCC[C@@H](NO)N1:

conformer  shape                                                                                                                                                           energy above the lowest (kcal/mol)
1          C2-C3-N4-C5 -44°; C3-N4-C5-C6 -67°; N4-C5-C6-C7 118°; C18-C19-N20-O21 -59°; C19-N20-O21-H45 -120°; C2 on C3 equatorial; N4 on C3 axial; N20 on C19 equatorial   0.00
2          C2-C3-N4-C5 -49°; C3-N4-C5-C6 -67°; N4-C5-C6-C7 114°; C18-C19-N20-O21 -55°; C19-N20-O21-H45 -123°; C2 on C3 axial; N4 on C3 equatorial; N20 on C19 axial        0.94
3          C2-C3-N4-C5 159°; C3-N4-C5-C6 68°; N4-C5-C6-C7 63°; C18-C19-N20-O21 179°; C19-N20-O21-H45 -111°; C2 on C3 axial; N4 on C3 equatorial; N20 on C19 axial          1.78
4          C2-C3-N4-C5 -60°; C3-N4-C5-C6 170°; N4-C5-C6-C7 -86°; C18-C19-N20-O21 -160°; C19-N20-O21-H45 -101°; C2 on C3 equatorial; N4 on C3 axial; N20 on C19 equatorial  2.43

C#C[C@@]1(NCc2ccc3c(n2)CCCC3)CCC[C@H](NO)N1:

conformer  shape                                                                                                                                                                                           energy above the lowest (kcal/mol)
1          C2-C3-N4-C5 164°; C3-N4-C5-C6 68°; N4-C5-C6-C7 -121°; C18-C19-N20-O21 -69°; C19-N20-O21-H45 -38°; C2 on C3 axial; N4 on C3 equatorial; N20 on C19 equatorial; hydrogen bond O21-H···N22 2.13 Å  0.00
2          C2-C3-N4-C5 -71°; C3-N4-C5-C6 -77°; N4-C5-C6-C7 147°; C18-C19-N20-O21 -63°; C19-N20-O21-H45 -114°; C2 on C3 axial; N4 on C3 equatorial; N20 on C19 equatorial                                   1.42
3          C2-C3-N4-C5 -169°; C3-N4-C5-C6 78°; N4-C5-C6-C7 -150°; C18-C19-N20-O21 168°; C19-N20-O21-H45 81°                                                                                                1.78
4          C2-C3-N4-C5 52°; C3-N4-C5-C6 176°; N4-C5-C6-C7 -17°; C18-C19-N20-O21 -179°; C19-N20-O21-H45 -124°                                                                                               1.80
5          C2-C3-N4-C5 -180°; C3-N4-C5-C6 -163°; N4-C5-C6-C7 -136°; C18-C19-N20-O21 175°; C19-N20-O21-H45 117°                                                                                             4.54

C#C[C@@]1(NN)C[C@@H](F)C[C@@H]1C#CO:

conformer  shape                                energy above the lowest (kcal/mol)
1          C2-C3-N4-N5 50°; C3-N4-N5-H16 -34°   0.00
2          C2-C3-N4-N5 -175°; C3-N4-N5-H16 90°  1.10
3          C2-C3-N4-N5 -64°; C3-N4-N5-H16 -36°  2.85
4          C2-C3-N4-N5 -49°; C3-N4-N5-H16 83°   3.51
5          C2-C3-N4-N5 -67°; C3-N4-N5-H16 -93°  3.91

C#C[C@@]1(NN)C[C@@H](F)C[C@H]1C#CO:

conformer  shape                                energy above the lowest (kcal/mol)
1          C2-C3-N4-N5 52°; C3-N4-N5-H16 -35°   0.00
2          C2-C3-N4-N5 53°; C3-N4-N5-H16 82°    0.19
3          C2-C3-N4-N5 -58°; C3-N4-N5-H16 79°   0.20
4          C2-C3-N4-N5 52°; C3-N4-N5-H16 85°    0.30
5          C2-C3-N4-N5 -58°; C3-N4-N5-H16 -31°  2.62

C#C[C@@]1(NO)C[C@@H](/C=N/OC=C)[C@@H](CC)CO1:

conformer  shape                                                                                                                                                                                                       energy above the lowest (kcal/mol)
1          C2-C3-N4-O5 -59°; C3-N4-O5-H20 115°; C6-C7-C8-N9 -111°; C8-N9-O10-C11 -180°; N9-O10-C11-C12 -177°; C2 on C3 axial; N4 on C3 equatorial; C8 on C7 axial; C14 on C13 equatorial                               0.00
2          C2-C3-N4-O5 -60°; C3-N4-O5-H20 115°; C6-C7-C8-N9 -114°; C8-N9-O10-C11 -180°; N9-O10-C11-C12 1°; C2 on C3 axial; N4 on C3 equatorial; C8 on C7 axial; C14 on C13 equatorial                                  0.26
3          C2-C3-N4-O5 -170°; C3-N4-O5-H20 48°; C6-C7-C8-N9 125°; C8-N9-O10-C11 172°; N9-O10-C11-C12 -3°; C2 on C3 axial; N4 on C3 equatorial; C8 on C7 axial; C14 on C13 equatorial; hydrogen bond O5-H···O17 2.11 Å  0.54
4          C2-C3-N4-O5 54°; C3-N4-O5-H20 122°; C6-C7-C8-N9 -117°; C8-N9-O10-C11 177°; N9-O10-C11-C12 -2°; C2 on C3 axial; N4 on C3 equatorial; C8 on C7 axial; C14 on C13 equatorial                                   1.13
5          C2-C3-N4-O5 53°; C3-N4-O5-H20 123°; C6-C7-C8-N9 -113°; C8-N9-O10-C11 -179°; N9-O10-C11-C12 -179°; C2 on C3 axial; N4 on C3 equatorial; C8 on C7 axial; C14 on C13 equatorial                                1.59